Bond lengths and angles, computed (gas phase, atoms numbered as in the SMILES, hydrogens last):

C=C[C@]12CC[C@@H]1CN(C(N)=O)CO2:

bond: length (Å)
- C1=C2: 1.331
- C2-C3: 1.505
- C3-C4: 1.552
- C4-C5: 1.562
- C5-C6: 1.543
- C6-C7: 1.514
- C7-N8: 1.478
- N8-C9: 1.376
- C9-N10: 1.388
- C9=O11: 1.217
- N8-C12: 1.441
- C12-O13: 1.441
- C6-C3: 1.529
- O13-C3: 1.417

angle: value (degrees)
- C1-C2-C3: 124.0
- C2-C3-C4: 108.9
- C2-C3-C6: 114.2
- C2-C3-O13: 110.4
- C4-C3-C6: 86.9
- C4-C3-O13: 123.0
- C6-C3-O13: 111.8
- C3-C4-C5: 86.7
- C4-C5-C6: 86.1
- C5-C6-C7: 134.3
- C5-C6-C3: 88.2
- C7-C6-C3: 111.2
- C6-C7-N8: 103.0
- C7-N8-C9: 117.0

Cc1ccc([C@H]2CCC=C[C@H]2CF)cc1:

bond: length (Å)
- C1-C2: 1.503
- C2:C3: 1.394
- C3:C4: 1.390
- C4:C5: 1.395
- C5-C6: 1.509
- C6-C7: 1.529
- C7-C8: 1.524
- C8-C9: 1.500
- C9=C10: 1.334
- C10-C11: 1.504
- C11-C12: 1.518
- C12-F13: 1.391
- C5:C14: 1.395
- C14:C15: 1.391
- C15:C2: 1.394
- C11-C6: 1.545

angle: value (degrees)
- C1-C2-C3: 121.0
- C1-C2-C15: 121.1
- C3-C2-C15: 117.9
- C2-C3-C4: 120.9
- C3-C4-C5: 121.3
- C4-C5-C6: 119.6
- C4-C5-C14: 117.9
- C6-C5-C14: 122.5
- C5-C6-C7: 114.3
- C5-C6-C11: 112.0
- C7-C6-C11: 110.8
- C6-C7-C8: 110.2
- C7-C8-C9: 111.8
- C8-C9-C10: 123.5

Cc1ccc([C@H]2CCC=C[C@@H]2CF)cc1:

bond: length (Å)
- C1-C2: 1.503
- C2:C3: 1.395
- C3:C4: 1.389
- C4:C5: 1.396
- C5-C6: 1.509
- C6-C7: 1.531
- C7-C8: 1.523
- C8-C9: 1.500
- C9=C10: 1.334
- C10-C11: 1.504
- C11-C12: 1.516
- C12-F13: 1.391
- C5:C14: 1.393
- C14:C15: 1.392
- C15:C2: 1.392
- C11-C6: 1.535

angle: value (degrees)
- C1-C2-C3: 120.9
- C1-C2-C15: 121.2
- C3-C2-C15: 117.9
- C2-C3-C4: 121.2
- C3-C4-C5: 120.9
- C4-C5-C6: 121.2
- C4-C5-C14: 117.9
- C6-C5-C14: 120.9
- C5-C6-C7: 111.7
- C5-C6-C11: 112.5
- C7-C6-C11: 109.6
- C6-C7-C8: 111.0
- C7-C8-C9: 111.5
- C8-C9-C10: 123.2